A distorted molecule: computed forces (kcal/mol/Å, ±0.2) and positions (Å); atoms in the order of the SMILES, hydrogens last

C1=CC(c2ccncc2)C=CN1

Energy above the relaxed shape: 5.8 kcal/mol

atom Fx Fy Fz x y z
C1 10.2 -0.8 -11.6 -0.119 2.598 -0.100
C2 -38.7 -3.0 31.1 0.530 1.644 -0.812
C3 7.5 -11.1 -22.4 -0.129 0.299 -1.040
C4 5.2 1.0 -20.4 0.471 -0.809 -0.185
C5 -0.6 -11.1 21.5 0.403 -0.741 1.181
C6 -7.7 30.0 27.6 0.937 -1.790 1.938
N7 13.2 -27.7 1.1 1.560 -2.821 1.432
C8 -3.6 6.0 -27.8 1.642 -2.891 0.117
C9 4.3 -4.6 -12.7 1.107 -1.923 -0.737
C10 -11.2 33.9 20.0 -1.613 0.372 -0.827
C11 18.8 -5.2 -9.0 -2.172 1.414 -0.161
N12 51.2 -71.3 -26.4 -1.448 2.503 0.343
H13 -4.4 2.2 3.4 0.399 3.521 0.119
H14 10.6 5.3 -4.9 1.564 1.744 -1.042
H15 -0.2 -1.5 6.6 0.051 0.017 -2.093
H16 -1.9 5.0 3.6 -0.086 0.084 1.665
H17 -5.2 4.0 -12.7 0.923 -1.769 3.038
H18 0.3 -0.9 3.5 2.151 -3.743 -0.318
H19 -2.5 3.5 17.7 1.208 -2.048 -1.831
H20 3.1 -3.2 -2.2 -2.274 -0.416 -1.151
H21 -17.6 -2.8 2.4 -3.216 1.487 0.010
H22 -31.1 52.4 11.6 -1.914 3.314 0.526

Bond to hydrogen, length, relaxed length, force on H away from its neighbour:
C1–H13 1.081 1.079 0.5
C2–H14 1.064 1.081 11.9
C3–H15 1.105 1.094 -5.9
C5–H16 1.074 1.083 6.3
C6–H17 1.100 1.082 -12.6
C8–H18 1.084 1.083 -0.6
C9–H19 1.106 1.082 -18.1
C10–H20 1.078 1.080 1.1
C11–H21 1.060 1.079 17.5
N12–H22 0.953 1.002 62.0